**Computed tautomers (isolated molecules, 298.15 K, ±2 kJ/mol)**

tautomer A: tautomer B | ΔH (A to B) (kJ/mol) | ΔG (A to B) (kJ/mol) | B at equilibrium (%)
O=CCOC(=O)C[N+](=O)[O-]: O=CCOC(O)=C[N+](=O)[O-] | 44.6 | 49.9 | <1
O=CCOC(=O)C[N+](=O)[O-]: O=CCOC(O)=C=[N+]([O-])O | 249.2 | 246.9 | <1
O=CCOC(=O)C[N+](=O)[O-]: O=CCOC(=O)C=[N+]([O-])O | 22.6 | 27.4 | <1
O=CCOC(=O)C[N+](=O)[O-]: O=C(C=[N+]([O-])O)OC=CO | 50.6 | 54.9 | <1
[N-]=[N+]=CCC(=O)OCBr: [N-]=[N+]=CC=C(O)OCBr | 83.3 | 82.1 | <1
[N-]=[N+]=CCC(=O)OCC(=O)O: [N-]=[N+]=CCC(=O)OC=C(O)O | 105.2 | 106.9 | <1
[N-]=[N+]=CCC(=O)OCC(=O)O: [N-]=[N+]=CC=C(O)OC=C(O)O | 199.4 | 199.6 | <1
[N-]=[N+]=CCC(=O)OCC(=O)O: [N-]=[N+]=CC=C(O)OCC(=O)O | 87.3 | 89.5 | <1
[N-]=[N+]=CCC(=O)OCc1ccccc1: [N-]=[N+]=CC=C(O)OCc1ccccc1 | 87.2 | 87.0 | <1
[N-]=[N+]=NC(=O)CC(=O)OCC(F)(F)F: [N-]=[N+]=NC(=O)C=C(O)OCC(F)(F)F | 30.7 | 35.0 | <1
[N-]=[N+]=NC(=O)CC(=O)OCC(F)(F)F: [N-]=[N+]=NC(O)=CC(=O)OCC(F)(F)F | 16.6 | 20.6 | <1
[N-]=[N+]=NC(=O)CC(=O)OCC=O: [N-]=[N+]=NC(=O)C=C(O)OC=CO | 56.0 | 60.0 | <1
[N-]=[N+]=NC(=O)CC(=O)OCC=O: [N-]=[N+]=NC(=O)C=C(O)OCC=O | 31.1 | 36.3 | <1
[N-]=[N+]=NC(=O)CC(=O)OCC=O: [N-]=[N+]=NC(O)=CC(=O)OCC=O | 17.8 | 22.5 | <1
[N-]=[N+]=NC(=O)CC(=O)OCC=O: [N-]=[N+]=NC(O)=CC(=O)OC=CO | 62.1 | 62.5 | <1
[N-]=[N+]=NCC(=O)OCC=O: [N-]=[N+]=NC=C(O)OC=CO | 122.5 | 120.1 | <1
[N-]=[N+]=NCC(=O)OCC=O: [N-]=[N+]=NC=C(O)OCC=O | 96.7 | 93.1 | <1
[N-]=[N+]=NCC(=O)OCC=O: [N-]=[N+]=NCC(=O)OC=CO | 28.8 | 28.8 | <1
[N-]=[N+]=NCC(=O)OCCl: [N-]=[N+]=NC=C(O)OCCl | 82.0 | 81.3 | <1
C#CC=NOC(=O)CC1CC1: C#CC=NOC(O)=CC1CC1 | 88.7 | 89.3 | <1
C#CC=NOC(C)=O: C#CC=NOC(=C)O | 91.5 | 92.6 | <1
C#CCCC(=O)ON=C: C#CCC=C(O)ON=C | 92.3 | 92.1 | <1
C#CCCC(=O)ON=CCN: C#CCC=C(O)ON=CCN | 95.6 | 97.4 | <1